Bonds broken and formed, computed (gas phase, 298.15 K, bond dissociation enthalpies in kcal/mol, from a machine-learned potential, ±0.5 kcal/mol)

C=COC(C=C)CC#N + [H][H] (hydrogen) -> C=COC(C)C=C + C#N (hydrogen cyanide): ΔH -4.3 kcal/mol
  broken: C-C in C=COC(C=C)CC#N 121.0, H-H in [H][H] (hydrogen) 104.1
  formed: C-H in C=COC(C)C=C 103.1, C-H in C#N (hydrogen cyanide) 126.3

CC(=O)CCC(=O)P(C)C + C (methane) -> CC(C)=O (acetone) + CCC(=O)P(C)C: ΔH 5.0 kcal/mol
  broken: C-C in CC(=O)CCC(=O)P(C)C 86.4, C-H in C (methane) 104.7
  formed: C-C in CC(C)=O (acetone) 84.2, C-H in CCC(=O)P(C)C 101.9